Vibrations of C=CC/C=C/C(=O)OCCC=C, C10H14O2, computed (gas phase, harmonic)

Harmonic vibrations (cm^-1): 31, 38, 53, 64, 80, 103, 138, 160, 209, 242, 262, 331, 338, 404, 437, 483, 524, 642, 666, 702, 749, 810, 847, 897, 931, 942, 944, 952, 955, 1011, 1014, 1022, 1029, 1037, 1058, 1083, 1139, 1195, 1201, 1255, 1272, 1301, 1313, 1322, 1327, 1335, 1344, 1370, 1424, 1455, 1460, 1477, 1494, 1504, 1696, 1697, 1708, 1776, 3021, 3042, 3057, 3078, 3106, 3137, 3142, 3144, 3149, 3154, 3164, 3205, 3239, 3239
Zero-point energy: 575 kJ/mol
Entropy at 298.15 K (vibrations below 60 cm^-1 counted as 60): 492.2 J/(mol K)
Rotational constants (GHz): 3.044, 0.290, 0.276